# Calculated conformers (isolated molecules, atoms numbered as in the SMILES, hydrogens last, from a machine-learned potential, ±0.1 kcal/mol)

## CO[C@]12CC[C@H](CC(F)(F)F)[C@@H]1[C@H](S)CS2

conformer	shape	energy above the lowest (kcal/mol)
1	C1-O2-C3-C4 -70°; C5-C6-C7-C8 73°; C6-C7-C8-F9 59°; C12-C13-S14-H29 -47°	0.00
2	C1-O2-C3-C4 -75°; C5-C6-C7-C8 73°; C6-C7-C8-F9 179°; C12-C13-S14-H29 155°	0.63
3	C1-O2-C3-C4 -68°; C5-C6-C7-C8 150°; C6-C7-C8-F9 51°; C12-C13-S14-H29 -60°	1.04
4	C1-O2-C3-C4 -72°; C5-C6-C7-C8 152°; C6-C7-C8-F9 -67°; C12-C13-S14-H29 147°	1.33

## CO[C@]12CC[C@H](CCO)C[C@H]1OCSC2

conformer	shape	energy above the lowest (kcal/mol)
1	C1-O2-C3-C4 -55°; C5-C6-C7-C8 171°; C6-C7-C8-O9 78°; C7-C8-O9-H28 178°; O2 on C3 axial; C15 on C3 equatorial; C7 on C6 equatorial; O12 on C11 axial; O2 on C3 equatorial; C4 on C3 axial; C10 on C11 equatorial	0.00
2	C1-O2-C3-C4 169°; C5-C6-C7-C8 175°; C6-C7-C8-O9 -59°; C7-C8-O9-H28 180°; O2 on C3 axial; C15 on C3 equatorial; C7 on C6 equatorial; O12 on C11 axial; O2 on C3 equatorial; C4 on C3 axial; C10 on C11 equatorial	0.99
3	C1-O2-C3-C4 170°; C5-C6-C7-C8 175°; C6-C7-C8-O9 -175°; C7-C8-O9-H28 -178°; O2 on C3 axial; C15 on C3 equatorial; C7 on C6 equatorial; O12 on C11 axial; O2 on C3 equatorial; C4 on C3 axial; C10 on C11 equatorial	1.12
4	C1-O2-C3-C4 -175°; C5-C6-C7-C8 177°; C6-C7-C8-O9 -60°; C7-C8-O9-H28 64°	4.72
5	C1-O2-C3-C4 -176°; C5-C6-C7-C8 61°; C6-C7-C8-O9 58°; C7-C8-O9-H28 179°	4.84

## CO[C@]12CC[C@H](CCO)C[C@@H]1OCSC2

conformer	shape	energy above the lowest (kcal/mol)
1	C1-O2-C3-C4 -72°; C5-C6-C7-C8 62°; C6-C7-C8-O9 57°; C7-C8-O9-H28 63°; O2 on C3 axial; C15 on C3 equatorial; C7 on C6 equatorial; O12 on C11 equatorial; O2 on C3 axial; C4 on C3 equatorial; C10 on C11 equatorial	0.00
2	C1-O2-C3-C4 -71°; C5-C6-C7-C8 -59°; C6-C7-C8-O9 79°; C7-C8-O9-H28 -179°; O2 on C3 axial; C15 on C3 equatorial; C7 on C6 equatorial; O12 on C11 equatorial; O2 on C3 axial; C4 on C3 equatorial; C10 on C11 equatorial	1.67
3	C1-O2-C3-C4 179°; C5-C6-C7-C8 59°; C6-C7-C8-O9 57°; C7-C8-O9-H28 178°; O2 on C3 axial; C15 on C3 equatorial; C7 on C6 equatorial; O12 on C11 equatorial; O2 on C3 axial; C4 on C3 equatorial; C10 on C11 equatorial	1.84
4	C1-O2-C3-C4 179°; C5-C6-C7-C8 174°; C6-C7-C8-O9 -173°; C7-C8-O9-H28 -176°; O2 on C3 axial; C15 on C3 equatorial; C7 on C6 equatorial; O12 on C11 equatorial; O2 on C3 axial; C4 on C3 equatorial; C10 on C11 equatorial	2.60
5	C1-O2-C3-C4 177°; C5-C6-C7-C8 63°; C6-C7-C8-O9 177°; C7-C8-O9-H28 -59°; O2 on C3 axial; C15 on C3 equatorial; C7 on C6 equatorial; O12 on C11 equatorial; O2 on C3 axial; C4 on C3 equatorial; C10 on C11 equatorial	2.65

## CO[C@]12CC[C@@H](CCO)C[C@H]1OCSC2

conformer	shape	energy above the lowest (kcal/mol)
1	C1-O2-C3-C4 -73°; C5-C6-C7-C8 -176°; C6-C7-C8-O9 58°; C7-C8-O9-H28 -180°; O2 on C3 equatorial; C15 on C3 axial; C7 on C6 equatorial; O12 on C11 equatorial; O2 on C3 axial; C4 on C3 equatorial; C10 on C11 axial	0.00
2	C1-O2-C3-C4 83°; C5-C6-C7-C8 -177°; C6-C7-C8-O9 58°; C7-C8-O9-H28 177°; O2 on C3 equatorial; C15 on C3 axial; C7 on C6 equatorial; O12 on C11 equatorial; O2 on C3 axial; C4 on C3 equatorial; C10 on C11 axial	0.07
3	C1-O2-C3-C4 -73°; C5-C6-C7-C8 -176°; C6-C7-C8-O9 61°; C7-C8-O9-H28 -70°; O2 on C3 equatorial; C15 on C3 axial; C7 on C6 equatorial; O12 on C11 equatorial; O2 on C3 axial; C4 on C3 equatorial; C10 on C11 axial	0.64
4	C1-O2-C3-C4 -74°; C5-C6-C7-C8 -174°; C6-C7-C8-O9 178°; C7-C8-O9-H28 -60°; O2 on C3 equatorial; C15 on C3 axial; C7 on C6 equatorial; O12 on C11 equatorial; O2 on C3 axial; C4 on C3 equatorial; C10 on C11 axial	0.84
5	C1-O2-C3-C4 82°; C5-C6-C7-C8 -64°; C6-C7-C8-O9 -176°; C7-C8-O9-H28 -178°; O2 on C3 equatorial; C15 on C3 axial; C7 on C6 equatorial; O12 on C11 equatorial; O2 on C3 axial; C4 on C3 equatorial; C10 on C11 axial	0.96

## CO[C@]12CC[C@H](CO)O[C@H]1O[C@H](C(C)=O)C2

conformer	shape	energy above the lowest (kcal/mol)
1	C1-O2-C3-C4 -67°; C5-C6-C7-O8 180°; C6-C7-O8-H27 50°; O11-C12-C13-C14 -22°; O2 on C3 axial; C16 on C3 equatorial; C7 on C6 equatorial; O11 on C10 axial	0.00
2	C1-O2-C3-C4 -73°; C5-C6-C7-O8 179°; C6-C7-O8-H27 47°; O11-C12-C13-C14 14°	0.34
3	C1-O2-C3-C4 56°; C5-C6-C7-O8 -61°; C6-C7-O8-H27 -58°; O11-C12-C13-C14 -25°	1.07
4	C1-O2-C3-C4 49°; C5-C6-C7-O8 -62°; C6-C7-O8-H27 -56°; O11-C12-C13-C14 1°	1.14
5	C1-O2-C3-C4 -64°; C5-C6-C7-O8 -60°; C6-C7-O8-H27 -53°; O11-C12-C13-C14 160°; O2 on C3 axial; C16 on C3 equatorial; C7 on C6 equatorial; O11 on C10 axial	2.31

## CO[C@]12CC[C@H](CO)O[C@@H]1O[C@H](C(C)=O)C2

conformer	shape	energy above the lowest (kcal/mol)
1	C1-O2-C3-C4 -64°; C5-C6-C7-O8 -62°; C6-C7-O8-H27 -49°; O11-C12-C13-C14 16°; O2 on C3 axial; C16 on C3 equatorial; C7 on C6 equatorial; O11 on C10 equatorial	0.00
2	C1-O2-C3-C4 -64°; C5-C6-C7-O8 178°; C6-C7-O8-H27 51°; O11-C12-C13-C14 17°; O2 on C3 axial; C16 on C3 equatorial; C7 on C6 equatorial; O11 on C10 equatorial	0.06
3	C1-O2-C3-C4 -63°; C5-C6-C7-O8 63°; C6-C7-O8-H27 178°; O11-C12-C13-C14 17°; O2 on C3 axial; C16 on C3 equatorial; C7 on C6 equatorial; O11 on C10 equatorial	2.31
4	C1-O2-C3-C4 -64°; C5-C6-C7-O8 63°; C6-C7-O8-H27 76°; O11-C12-C13-C14 17°; O2 on C3 axial; C16 on C3 equatorial; C7 on C6 equatorial; O11 on C10 equatorial	2.58